Conformers of C#CC[C@H]1C[N@@]1S(C)(=O)=O, calculated (isolated molecules, atoms numbered as in the SMILES, hydrogens last, ±0.4 kJ/mol)

conformer	shape	ΔE (kJ/mol)
1	C2-C3-C4-C5 91°; C5-N6-S7-C8 -110°	0.00
2	C2-C3-C4-C5 -153°; C5-N6-S7-C8 164°	4.55
3	C2-C3-C4-C5 96°; C5-N6-S7-C8 166°	9.72
4	C2-C3-C4-C5 95°; C5-N6-S7-C8 -164°	10.70